Geometry and vibrations (computed, gas phase, Å, at the energy minimum)

**CC(C)(C)[C@H](O)[C@H]1OC[C@H](NN)[C@@H]1C(O)O, C10H22N2O4**

Vibrational wavenumbers, cm⁻¹: 25, 40, 64, 86, 128, 160, 169, 206, 212, 221, 235, 248, 259, 274, 289, 308, 316, 340, 352, 368, 389, 402, 429, 456, 486, 493, 539, 567, 634, 703, 719, 745, 765, 778, 820, 862, 892, 925, 945, 952, 955, 963, 973, 996, 1032, 1040, 1047, 1056, 1089, 1101, 1129, 1132, 1138, 1171, 1210, 1217, 1235, 1242, 1258, 1274, 1283, 1291, 1299, 1317, 1348, 1357, 1362, 1374, 1384, 1398, 1403, 1405, 1417, 1432, 1437, 1441, 1485, 1488, 1495, 1507, 1510, 1516, 1516, 1519, 1526, 1656, 3019, 3025, 3025, 3028, 3034, 3041, 3055, 3093, 3095, 3099, 3100, 3104, 3114, 3120, 3124, 3132, 3477, 3499, 3580, 3590, 3765, 3827
Zero-point energy: 886 kJ/mol
Entropy at 298.15 K (vibrations below 60 cm^-1 counted as 60): 546.3 J/(mol K)
Rotational constants (GHz): 0.899, 0.344, 0.307

38
CC(C)(C)[C@H](O)[C@H]1OC[C@H](NN)[C@@H]1C(O)O C10H22N2O4
H 0.99 -3.09 1.29
H 0.83 -3.00 -0.49
H -2.44 -0.62 1.37
C -2.38 0.59 -0.44
H -3.26 -1.35 -0.00
C 2.09 -1.46 0.35
C -2.14 1.91 0.29
C 0.00 -0.29 0.09
H -2.85 1.59 -2.31
O -1.22 -1.09 -1.81
C 1.43 -0.34 -0.47
O -0.25 -1.61 0.61
C 2.13 1.01 -0.56
H 3.49 0.62 1.88
H 3.89 0.35 -0.21
O 1.95 1.70 0.67
H 1.82 -0.68 2.21
H 1.67 1.60 -1.36
H 1.37 -0.71 -1.50
C 0.91 -2.42 0.43
H 2.34 2.57 0.55
H -1.59 2.61 -0.34
H -4.01 0.01 0.85
O 3.47 0.90 -0.90
H 4.35 -0.68 2.38
C -3.30 0.86 -1.63
H -3.09 2.37 0.54
H -4.25 1.26 -1.29
H 2.93 -1.91 -0.18
N 2.55 -1.15 1.69
C -1.04 0.05 -0.98
H -0.63 0.83 -1.63
C -3.06 -0.40 0.50
H -1.58 1.78 1.22
H -0.05 0.42 0.91
N 3.73 -0.34 1.66
H -1.28 -1.83 -1.20
H -3.48 -0.05 -2.20

**CC(C)(C)[C@H](O)[C@H]1OC[C@@H](NN)[C@@H]1C(O)O, C10H22N2O4**

Vibrational wavenumbers, cm⁻¹: 34, 43, 74, 85, 102, 118, 154, 177, 220, 225, 234, 255, 260, 263, 283, 294, 301, 318, 339, 357, 367, 388, 412, 426, 443, 475, 502, 538, 554, 592, 723, 746, 767, 779, 844, 873, 904, 941, 953, 956, 963, 970, 992, 1016, 1021, 1047, 1059, 1066, 1078, 1095, 1110, 1132, 1142, 1160, 1176, 1224, 1230, 1243, 1264, 1267, 1289, 1294, 1305, 1320, 1328, 1342, 1360, 1376, 1385, 1395, 1399, 1402, 1410, 1427, 1438, 1471, 1479, 1484, 1486, 1495, 1499, 1508, 1515, 1520, 1530, 1673, 2991, 2999, 3020, 3025, 3031, 3036, 3036, 3053, 3083, 3088, 3092, 3096, 3104, 3108, 3123, 3142, 3469, 3486, 3585, 3661, 3796, 3832
Zero-point energy: 883 kJ/mol
Entropy at 298.15 K (vibrations below 60 cm^-1 counted as 60): 556.5 J/(mol K)
Rotational constants (GHz): 0.743, 0.381, 0.326

38
CC(C)(C)[C@H](O)[C@H]1OC[C@@H](NN)[C@@H]1C(O)O C10H22N2O4
H 0.25 2.98 -0.09
H -3.54 1.12 -0.94
H 2.56 -2.01 1.01
H 0.48 0.03 -1.62
N 0.69 -2.16 2.82
C 0.72 -1.42 -0.02
O 1.34 0.88 0.06
C -1.50 1.81 -0.63
H 0.79 -3.91 -0.03
H -1.26 3.90 -0.20
H -0.18 2.03 -2.36
O 0.02 -2.44 -2.00
H 0.25 -3.05 -2.71
C 2.44 0.11 0.49
C -0.81 2.95 0.11
H -3.22 1.74 0.68
H -1.74 2.83 -2.52
C 1.12 -2.37 -1.13
N 1.24 -0.95 2.31
H -0.38 0.21 1.69
H 1.95 -0.58 2.93
H 3.13 -0.09 -0.34
H -0.14 -1.86 0.48
H 1.37 -2.66 3.38
H 2.97 0.68 1.26
H -3.39 2.86 -0.68
C 0.38 -0.00 -0.53
H -0.95 2.84 1.19
C -1.24 1.94 -2.13
H -1.64 1.08 -2.68
C -3.00 1.89 -0.37
H -0.09 -1.92 3.42
C 1.84 -1.19 0.99
O -1.24 0.28 1.25
H -1.68 -0.31 -0.64
C -1.03 0.42 -0.14
O 1.48 -3.64 -0.65
H 2.01 -2.02 -1.66

**CC(C)(C)[C@H](O)[C@@H]1OC[C@H](NN)[C@@H]1C(O)O, C10H22N2O4**

Vibrational wavenumbers, cm⁻¹: 17, 52, 74, 97, 134, 153, 172, 196, 222, 226, 243, 257, 269, 288, 290, 310, 315, 330, 344, 362, 381, 393, 428, 461, 476, 526, 551, 580, 644, 703, 744, 751, 789, 814, 863, 890, 925, 945, 954, 956, 961, 965, 986, 990, 1035, 1039, 1045, 1060, 1073, 1097, 1102, 1139, 1154, 1172, 1185, 1215, 1235, 1241, 1258, 1270, 1281, 1294, 1298, 1328, 1336, 1346, 1352, 1378, 1388, 1397, 1400, 1403, 1418, 1424, 1436, 1443, 1485, 1494, 1497, 1511, 1512, 1513, 1519, 1528, 1530, 1681, 2993, 3011, 3026, 3029, 3033, 3045, 3062, 3076, 3087, 3091, 3097, 3102, 3115, 3120, 3140, 3153, 3434, 3478, 3493, 3563, 3740, 3835
Zero-point energy: 887 kJ/mol
Entropy at 298.15 K (vibrations below 60 cm^-1 counted as 60): 542.1 J/(mol K)
Rotational constants (GHz): 0.777, 0.387, 0.329

38
CC(C)(C)[C@H](O)[C@@H]1OC[C@H](NN)[C@@H]1C(O)O C10H22N2O4
H -0.18 -4.48 -0.63
H -1.27 3.42 -2.18
H 1.14 0.37 -0.41
H 2.17 2.15 -1.75
H 0.33 3.96 -0.25
C 0.17 0.54 -0.89
H -0.48 0.03 3.20
H -1.89 0.20 -0.47
H 0.69 -0.93 -2.03
H 1.18 3.47 -2.38
H -0.56 2.80 0.76
C -0.98 -0.37 2.32
H 1.46 -2.25 0.01
H -0.58 -2.53 2.24
H -2.03 -0.57 2.58
O -0.88 0.60 1.29
C -1.27 2.38 -1.85
H 1.09 1.86 -3.11
C -0.31 -2.56 -0.64
C 1.20 2.39 -2.18
H 1.18 -1.49 3.74
O 1.07 -2.41 -0.87
N 1.15 -1.51 1.72
C 0.07 2.05 -1.20
H -2.10 2.27 -1.14
H 1.82 -2.82 3.03
O -0.58 -3.82 -0.06
H -1.46 1.74 -2.71
C -0.94 -0.04 -0.00
O 0.13 -0.15 -2.14
N 1.76 -1.81 2.97
H 1.40 -0.55 1.51
C 0.26 2.91 0.05
C -0.91 -1.55 0.33
H 1.19 2.65 0.57
C -0.32 -1.60 1.74
H -0.79 -2.49 -1.62
H -1.95 -1.86 0.43

**Nc1ccc(C[C@H](N)O)cc1, C8H12N2O**

Vibrational wavenumbers, cm⁻¹: 61, 76, 97, 183, 264, 278, 330, 346, 379, 388, 423, 428, 454, 479, 525, 623, 652, 659, 728, 789, 837, 838, 851, 868, 887, 930, 961, 979, 1035, 1044, 1093, 1130, 1144, 1157, 1200, 1235, 1250, 1266, 1306, 1346, 1359, 1374, 1425, 1442, 1472, 1484, 1559, 1630, 1658, 1663, 1676, 3060, 3096, 3114, 3166, 3168, 3181, 3185, 3499, 3567, 3589, 3669, 3789
Zero-point energy: 516 kJ/mol
Entropy at 298.15 K (vibrations below 60 cm^-1 counted as 60): 420.6 J/(mol K)
Rotational constants (GHz): 2.462, 0.629, 0.578

23
Nc1ccc(C[C@H](N)O)cc1 C8H12N2O
H -0.00 -2.25 -2.19
H 2.27 1.33 -1.62
C -1.23 0.32 2.34
H -1.66 1.90 0.97
H -1.65 -1.47 -0.54
C 0.14 -1.30 -1.70
H 0.76 0.64 2.10
N 0.03 0.89 2.75
H 0.29 0.52 3.65
H -1.99 0.65 3.05
H 2.75 -0.26 -3.37
O -1.27 -1.10 2.41
N 2.22 -0.98 -2.92
H 0.62 2.10 0.03
C 0.48 1.14 -0.45
C -0.78 -0.86 -0.76
C 1.25 -0.52 -2.02
H 1.87 -1.65 -3.59
H -2.60 0.43 0.71
C -0.63 0.37 -0.11
H -0.69 -1.44 1.73
C -1.61 0.82 0.94
C 1.41 0.71 -1.38

**c1ccc2c(c1)CCC[C@H](COc1nn[nH]n1)C2, C13H16N4O**

Vibrational wavenumbers, cm⁻¹: 27, 39, 42, 96, 99, 141, 164, 195, 224, 288, 308, 342, 349, 365, 398, 428, 460, 503, 517, 556, 579, 587, 626, 726, 732, 757, 766, 771, 779, 838, 850, 860, 887, 892, 937, 952, 963, 998, 1006, 1020, 1033, 1058, 1076, 1094, 1105, 1112, 1131, 1152, 1169, 1175, 1176, 1183, 1213, 1234, 1242, 1250, 1269, 1274, 1295, 1314, 1330, 1335, 1358, 1375, 1377, 1389, 1394, 1407, 1426, 1481, 1487, 1493, 1494, 1503, 1510, 1514, 1532, 1600, 1629, 1654, 3004, 3008, 3016, 3028, 3031, 3042, 3056, 3076, 3080, 3094, 3096, 3166, 3171, 3188, 3203, 3668
Zero-point energy: 747 kJ/mol
Entropy at 298.15 K (vibrations below 60 cm^-1 counted as 60): 510.8 J/(mol K)
Rotational constants (GHz): 0.957, 0.191, 0.163

34
c1ccc2c(c1)CCC[C@H](COc1nn[nH]n1)C2 C13H16N4O
N 1.39 -3.11 -3.48
H 1.43 -0.63 -0.08
C 0.48 -2.98 -2.52
H 2.58 1.25 -0.56
H 3.08 3.65 -0.24
H -2.37 1.68 0.63
N 0.21 -4.98 -3.17
C -1.08 1.40 2.33
H -1.64 -2.09 -1.33
C 2.25 3.20 0.28
H -3.11 0.83 1.97
H -1.79 -1.19 1.52
H -2.81 -0.73 0.17
H 0.61 -0.76 1.47
O 0.34 -1.84 -1.86
C 0.90 1.24 0.76
N 1.16 -4.37 -3.83
C 0.61 -0.22 0.52
C 0.40 3.36 1.79
N -0.24 -4.10 -2.31
H -0.75 0.56 2.95
H 1.69 -4.83 -4.56
C -2.19 0.92 1.39
H -1.49 2.15 3.01
C -0.69 -1.85 -0.85
C -1.92 -0.43 0.73
C -0.71 -0.49 -0.20
H -0.47 -2.64 -0.12
C 0.10 2.01 1.62
H -0.22 3.95 2.46
H 1.67 5.01 1.28
H -0.84 0.26 -0.99
C 1.96 1.85 0.10
C 1.46 3.96 1.13

**C#CCC[C@H](COC)N=O, C7H11NO2**

Vibrational wavenumbers, cm⁻¹: 29, 56, 67, 89, 111, 138, 191, 232, 285, 324, 338, 364, 388, 488, 543, 614, 647, 656, 793, 862, 878, 976, 992, 1043, 1080, 1106, 1132, 1176, 1188, 1216, 1225, 1254, 1280, 1317, 1348, 1378, 1390, 1426, 1479, 1482, 1487, 1501, 1507, 1522, 1595, 2177, 2980, 2999, 3019, 3046, 3054, 3056, 3080, 3094, 3103, 3148, 3464
Zero-point energy: 451 kJ/mol
Entropy at 298.15 K (vibrations below 60 cm^-1 counted as 60): 451.6 J/(mol K)
Rotational constants (GHz): 2.149, 0.682, 0.630

21
C#CCC[C@H](COC)N=O C7H11NO2
O 1.26 -1.18 -1.92
C 0.08 -0.22 -0.25
H -2.83 1.70 -2.16
H 1.00 0.37 -0.18
C -0.10 -1.11 0.98
C 3.13 -0.25 2.09
H -0.91 -1.81 0.78
C -1.12 0.67 -0.47
H 1.49 -2.50 0.51
C -1.96 2.31 -1.89
O -0.85 1.51 -1.56
N 0.17 -1.13 -1.42
H -1.31 1.26 0.44
H -2.24 2.95 -1.04
H -1.68 2.93 -2.73
H 0.93 -2.57 2.17
H 3.92 0.40 2.38
C 2.25 -1.01 1.76
H -2.00 0.05 -0.66
H -0.40 -0.48 1.82
C 1.16 -1.89 1.35